Calculated positions (Å) and forces (eV/Å, ±0.009), a distorted molecule. Atoms in the order of the SMILES, hydrogens last

## CC(=O)CC/C=C/c1cccs1

Energy above the relaxed shape: 0.413 eV

{"atoms": ["C", "C", "O", "C", "C", "C", "C", "C", "C", "C", "C", "S", "H", "H", "H", "H", "H", "H", "H", "H", "H", "H", "H", "H"],
 "positions": [[1.317, 0.462, -3.899], [0.423, -0.347, -2.936], [0.72, -1.519, -2.724], [-0.796, 0.361, -2.395], [-1.435, -0.454, -1.239], [-0.59, -0.549, -0.063], [-0.913, 0.0, 1.162], [-0.139, -0.054, 2.361], [-0.468, 0.491, 3.595], [0.526, 0.276, 4.594], [1.614, -0.407, 4.08], [1.463, -0.794, 2.427], [0.674, 1.038, -4.593], [1.825, 1.209, -3.267], [2.011, -0.12, -4.366], [-0.494, 1.309, -2.044], [-1.464, 0.511, -3.208], [-1.68, -1.456, -1.634], [-2.402, 0.036, -0.994], [0.318, -1.133, -0.155], [-1.883, 0.521, 1.263], [-1.403, 0.933, 3.767], [0.444, 0.535, 5.606], [2.488, -0.716, 4.631]],
 "forces": [[-2.677, 2.179, 2.103], [1.33, -0.93, -1.421], [-0.733, 1.162, 0.298], [0.59, -1.956, 1.168], [-1.639, 0.439, -1.573], [0.202, 0.51, 2.734], [-0.59, -0.416, -2.054], [1.024, 0.05, 0.897], [1.238, -1.094, -0.574], [0.566, -0.87, -1.858], [-0.354, 0.378, 0.733], [-0.93, 0.408, 0.001], [0.457, -0.368, 0.195], [-0.04, -0.128, -0.285], [1.646, -1.631, -1.285], [0.324, 1.226, 0.382], [-0.714, 0.073, -0.733], [0.17, 0.352, 0.183], [0.535, -0.308, -0.002], [0.128, 0.089, -0.006], [0.587, -0.237, -0.128], [-1.015, 0.631, 0.199], [-0.107, 0.424, 1.101], [0.005, 0.016, -0.077]]}